Reaction thermochemistry (computed, gas phase, 298.15 K, machine-learned potential, ±0.8 kcal/mol)

reaction: heat of reaction (kcal/mol)
CC(C)(C)PCCl + Cl -> CPC(C)(C)C + ClCl: 25.3
CPC(C)(C)CCl + Cl -> CPC(C)(C)C + ClCl: 29.0
CC + CPC(C)C -> CPC(C)(C)C + C: -4.3
CSc1cc(C#Cc2ccc(Cl)cc2)c[nH]1 + Cl -> CSc1cc(C#Cc2ccccc2)c[nH]1 + ClCl: 29.3
CS(=O)c1cc(C#Cc2ccccc2)c[nH]1 + O -> CSc1cc(C#Cc2ccccc2)c[nH]1 + OO: 50.0
CSc1cc(C=Cc2ccccc2)c[nH]1 -> CSc1cc(C#Cc2ccccc2)c[nH]1 + [H][H]: 39.9
ClCSc1cc(C#Cc2ccccc2)c[nH]1 + Cl -> CSc1cc(C#Cc2ccccc2)c[nH]1 + ClCl: 27.9
CSc1cc(C#Cc2ccccc2Cl)c[nH]1 + Cl -> CSc1cc(C#Cc2ccccc2)c[nH]1 + ClCl: 29.0
C#Cc1ccccc1 + CSc1cc(C)c[nH]1 -> CSc1cc(C#Cc2ccccc2)c[nH]1 + C: -11.8
C#Cc1c[nH]c(SC)c1 + Cc1ccccc1 -> CSc1cc(C#Cc2ccccc2)c[nH]1 + C: -10.5
CSc1[nH]cc(C#Cc2ccccc2)c1[N+](=O)[O-] + O -> CSc1cc(C#Cc2ccccc2)c[nH]1 + O[N+](=O)[O-]: 27.1